**Calculated bonds broken and formed (gas phase, 298.15 K, bond dissociation enthalpies in kJ/mol, ±2 kJ/mol)**

N#Cc1c(N)cccc1C(N)=O + methane, C → Cc1c(N)cccc1C(N)=O + hydrogen cyanide, C#N: ΔH 44.8 kJ/mol
  broken: C-C in N#Cc1c(N)cccc1C(N)=O 558.4, C-H in methane, C 438.0
  formed: C-C in Cc1c(N)cccc1C(N)=O 423.3, C-H in hydrogen cyanide, C#N 528.3